## Calculated conformers (isolated molecules, atoms numbered as in the SMILES, hydrogens last, ±0.1 kcal/mol)

### CCC[SiH2]C#N

| conformer | shape | relative energy (kcal/mol) |
| --- | --- | --- |
| 1 | C1-C2-C3-Si4 -179°; C2-C3-Si4-C5 -61° | 0.00 |
| 2 | C1-C2-C3-Si4 -179°; C2-C3-Si4-C5 180° | 0.37 |
| 3 | C1-C2-C3-Si4 -62°; C2-C3-Si4-C5 -48° | 0.46 |
| 4 | C1-C2-C3-Si4 -62°; C2-C3-Si4-C5 79° | 0.88 |
| 5 | C1-C2-C3-Si4 62°; C2-C3-Si4-C5 169° | 0.92 |

### CCC[SiH2]C(C)(C)C

| conformer | shape | relative energy (kcal/mol) |
| --- | --- | --- |
| 1 | C1-C2-C3-Si4 -180°; C2-C3-Si4-C5 -180°; C3-Si4-C5-C6 60° | 0.00 |
| 2 | C1-C2-C3-Si4 -174°; C2-C3-Si4-C5 -61°; C3-Si4-C5-C6 76° | 0.56 |
| 3 | C1-C2-C3-Si4 69°; C2-C3-Si4-C5 178°; C3-Si4-C5-C6 -58° | 0.72 |
| 4 | C1-C2-C3-Si4 -61°; C2-C3-Si4-C5 -56°; C3-Si4-C5-C6 -165° | 0.87 |
| 5 | C1-C2-C3-Si4 -73°; C2-C3-Si4-C5 -84°; C3-Si4-C5-C6 -63° | 1.38 |

### CCC[SiH2]CC(C)=O

| conformer | shape | relative energy (kcal/mol) |
| --- | --- | --- |
| 1 | C1-C2-C3-Si4 61°; C2-C3-Si4-C5 50°; C3-Si4-C5-C6 58°; Si4-C5-C6-C7 91° | 0.00 |
| 2 | C1-C2-C3-Si4 179°; C2-C3-Si4-C5 -178°; C3-Si4-C5-C6 62°; Si4-C5-C6-C7 94° | 0.02 |
| 3 | C1-C2-C3-Si4 -178°; C2-C3-Si4-C5 -75°; C3-Si4-C5-C6 60°; Si4-C5-C6-C7 86° | 0.14 |
| 4 | C1-C2-C3-Si4 -67°; C2-C3-Si4-C5 -175°; C3-Si4-C5-C6 -65°; Si4-C5-C6-C7 -93° | 0.69 |
| 5 | C1-C2-C3-Si4 -179°; C2-C3-Si4-C5 -62°; C3-Si4-C5-C6 -180°; Si4-C5-C6-C7 90° | 0.72 |

### CCC[SiH2]S(C)(=O)=O

| conformer | shape | relative energy (kcal/mol) |
| --- | --- | --- |
| 1 | C1-C2-C3-Si4 177°; C2-C3-Si4-S5 64°; C3-Si4-S5-C6 172° | 0.00 |
| 2 | C1-C2-C3-Si4 -59°; C2-C3-Si4-S5 -52°; C3-Si4-S5-C6 -170° | 0.19 |
| 3 | C1-C2-C3-Si4 180°; C2-C3-Si4-S5 -180°; C3-Si4-S5-C6 180° | 0.44 |
| 4 | C1-C2-C3-Si4 177°; C2-C3-Si4-S5 60°; C3-Si4-S5-C6 -86° | 0.81 |
| 5 | C1-C2-C3-Si4 61°; C2-C3-Si4-S5 166°; C3-Si4-S5-C6 -180° | 0.83 |

### CC[SiH2]B(O)O

| conformer | shape | relative energy (kcal/mol) |
| --- | --- | --- |
| 1 | C1-C2-Si3-B4 -56°; C2-Si3-B4-O5 140°; Si3-B4-O5-H14 -1°; Si3-B4-O6-H15 -180° | 0.00 |
| 2 | C1-C2-Si3-B4 -60°; C2-Si3-B4-O5 133°; Si3-B4-O5-H14 0°; Si3-B4-O6-H15 -180° | 0.03 |
| 3 | C1-C2-Si3-B4 -65°; C2-Si3-B4-O5 -166°; Si3-B4-O5-H14 1°; Si3-B4-O6-H15 -179° | 0.12 |
| 4 | C1-C2-Si3-B4 63°; C2-Si3-B4-O5 -173°; Si3-B4-O5-H14 -178°; Si3-B4-O6-H15 179° | 3.18 |

### CC[SiH2]C

| conformer | shape | relative energy (kcal/mol) |
| --- | --- | --- |
| 1 | C1-C2-Si3-C4 61° | 0.00 |
| 2 | C1-C2-Si3-C4 180° | 0.00 |